Conformers, computed (gas phase, atoms numbered as in the SMILES, hydrogens last, ±0.1 kcal/mol)

**C[C@@H]1CN[C@@H](B(O)O)C[C@H]1O**

{"conformer": "1", "shape": "N4-C5-B6-O7 153°; C5-B6-O7-H20 177°; C5-B6-O8-H21 -179°; C9-C10-O11-H25 -52°; C1 on C2 equatorial; B6 on C5 equatorial; O11 on C10 equatorial", "relative_energy_kcal_per_mol": 0.00}
{"conformer": "2", "shape": "N4-C5-B6-O7 -30°; C5-B6-O7-H20 -179°; C5-B6-O8-H21 177°; C9-C10-O11-H25 58°; C1 on C2 equatorial; B6 on C5 equatorial; O11 on C10 equatorial", "relative_energy_kcal_per_mol": 0.07}
{"conformer": "3", "shape": "N4-C5-B6-O7 30°; C5-B6-O7-H20 178°; C5-B6-O8-H21 -176°; C9-C10-O11-H25 -176°; C1 on C2 equatorial; B6 on C5 equatorial; O11 on C10 equatorial", "relative_energy_kcal_per_mol": 0.71}
{"conformer": "4", "shape": "N4-C5-B6-O7 35°; C5-B6-O7-H20 179°; C5-B6-O8-H21 -176°; C9-C10-O11-H25 57°; C1 on C2 equatorial; B6 on C5 equatorial; O11 on C10 equatorial", "relative_energy_kcal_per_mol": 0.81}

**C[C@@H]1CN[C@H](B(O)O)C[C@@H]1O**

{"conformer": "1", "shape": "N4-C5-B6-O7 19°; C5-B6-O7-H20 0°; C5-B6-O8-H21 -177°; C9-C10-O11-H25 55°; C1 on C2 axial; B6 on C5 equatorial; O11 on C10 equatorial; hydrogen bond O7-H···N4 2.22 Å", "relative_energy_kcal_per_mol": 0.00}
{"conformer": "2", "shape": "N4-C5-B6-O7 -104°; C5-B6-O7-H20 4°; C5-B6-O8-H21 -176°; C9-C10-O11-H25 -176°; C1 on C2 equatorial; B6 on C5 axial; O11 on C10 axial; hydrogen bond O7-H···O11 1.77 Å", "relative_energy_kcal_per_mol": 0.29}
{"conformer": "3", "shape": "N4-C5-B6-O7 21°; C5-B6-O7-H20 0°; C5-B6-O8-H21 2°; C9-C10-O11-H25 -58°; C1 on C2 axial; B6 on C5 equatorial; O11 on C10 equatorial; hydrogen bond O7-H···N4 2.22 Å", "relative_energy_kcal_per_mol": 3.02}
{"conformer": "4", "shape": "N4-C5-B6-O7 145°; C5-B6-O7-H20 -5°; C5-B6-O8-H21 -179°; C9-C10-O11-H25 -59°; C1 on C2 axial; B6 on C5 equatorial; O11 on C10 equatorial", "relative_energy_kcal_per_mol": 3.80}
{"conformer": "5", "shape": "N4-C5-B6-O7 -31°; C5-B6-O7-H20 -178°; C5-B6-O8-H21 175°; C9-C10-O11-H25 178°; C1 on C2 axial; B6 on C5 equatorial; O11 on C10 equatorial", "relative_energy_kcal_per_mol": 6.17}